Bond lengths and angles (computed, gas phase, atoms numbered as in the SMILES, hydrogens last)

CCC[C@@](C)(c1nc(O)ns1)[C@H]([C@@H](C)Br)S(=O)(=O)Nc1cn[nH]c1:

bond: length (Å)
C1-C2: 1.523
C2-C3: 1.523
C3-C4: 1.540
C4-C5: 1.546
C4-C6: 1.518
C6:N7: 1.309
N7:C8: 1.359
C8-O9: 1.343
C8:N10: 1.307
N10:S11: 1.652
C4-C12: 1.573
C12-C13: 1.544
C13-C14: 1.517
C13-Br15: 1.983
C12-S16: 1.843
S16=O17: 1.429
S16=O18: 1.428
S16-N19: 1.638
N19-C20: 1.415
C20:C21: 1.410
C21:N22: 1.329
N22:N23: 1.340
N23:C24: 1.348
S11:C6: 1.716
C24:C20: 1.378
C1-H25: 1.090
C1-H26: 1.090
C1-H27: 1.089
C2-H28: 1.090
C2-H29: 1.091
C3-H30: 1.096
C3-H31: 1.091
C5-H32: 1.090
C5-H33: 1.088
C5-H34: 1.082
O9-H35: 0.963
C12-H36: 1.094
C13-H37: 1.084
C14-H38: 1.086
C14-H39: 1.087
C14-H40: 1.087
N19-H41: 1.011
C21-H42: 1.076
N23-H43: 1.003
C24-H44: 1.074

angle: value (degrees)
C1-C2-C3: 110.5
C2-C3-C4: 117.8
C3-C4-C5: 110.2
C3-C4-C6: 108.7
C3-C4-C12: 115.6
C5-C4-C6: 102.0
C5-C4-C12: 112.4
C6-C4-C12: 106.9
C4-C6-N7: 123.4
C4-C6-S11: 124.3
N7-C6-S11: 111.9
C6-N7-C8: 107.8
N7-C8-O9: 117.8
N7-C8-N10: 121.0

CCC[C@@](C)(c1nc(O)ns1)[C@H]([C@H](C)Br)S(=O)(=O)Nc1cn[nH]c1:

bond: length (Å)
C1-C2: 1.523
C2-C3: 1.525
C3-C4: 1.546
C4-C5: 1.529
C4-C6: 1.511
C6:N7: 1.309
N7:C8: 1.360
C8-O9: 1.333
C8:N10: 1.311
N10:S11: 1.650
C4-C12: 1.564
C12-C13: 1.544
C13-C14: 1.520
C13-Br15: 1.960
C12-S16: 1.807
S16=O17: 1.425
S16=O18: 1.429
S16-N19: 1.636
N19-C20: 1.410
C20:C21: 1.409
C21:N22: 1.329
N22:N23: 1.337
N23:C24: 1.353
S11:C6: 1.715
C24:C20: 1.379
C1-H25: 1.091
C1-H26: 1.091
C1-H27: 1.088
C2-H28: 1.091
C2-H29: 1.091
C3-H30: 1.093
C3-H31: 1.093
C5-H32: 1.089
C5-H33: 1.087
C5-H34: 1.090
O9-H35: 0.963
C12-H36: 1.093
C13-H37: 1.088
C14-H38: 1.090
C14-H39: 1.088
C14-H40: 1.085
N19-H41: 1.008
C21-H42: 1.077
N23-H43: 1.002
C24-H44: 1.074

angle: value (degrees)
C1-C2-C3: 110.7
C2-C3-C4: 115.7
C3-C4-C5: 110.4
C3-C4-C6: 106.9
C3-C4-C12: 111.1
C5-C4-C6: 110.3
C5-C4-C12: 113.2
C6-C4-C12: 104.5
C4-C6-N7: 123.0
C4-C6-S11: 125.2
N7-C6-S11: 111.8
C6-N7-C8: 108.0
N7-C8-O9: 117.4
N7-C8-N10: 120.7

CCC[C@@H](C)[C@@]1(F)CC[C@@H](C)C1:

bond: length (Å)
C1-C2: 1.522
C2-C3: 1.524
C3-C4: 1.530
C4-C5: 1.526
C4-C6: 1.525
C6-F7: 1.414
C6-C8: 1.540
C8-C9: 1.539
C9-C10: 1.530
C10-C11: 1.517
C10-C12: 1.526
C12-C6: 1.523
C1-H13: 1.090
C1-H14: 1.089
C1-H15: 1.090
C2-H16: 1.091
C2-H17: 1.094
C3-H18: 1.093
C3-H19: 1.093
C4-H20: 1.096
C5-H21: 1.089
C5-H22: 1.088
C5-H23: 1.090
C8-H24: 1.088
C8-H25: 1.090
C9-H26: 1.093
C9-H27: 1.089
C10-H28: 1.093
C11-H29: 1.090
C11-H30: 1.090
C11-H31: 1.092
C12-H32: 1.096
C12-H33: 1.088

angle: value (degrees)
C1-C2-C3: 111.9
C2-C3-C4: 114.1
C3-C4-C5: 111.6
C3-C4-C6: 111.1
C5-C4-C6: 111.3
C4-C6-F7: 107.3
C4-C6-C8: 115.0
C4-C6-C12: 115.8
F7-C6-C8: 107.2
F7-C6-C12: 106.3
C8-C6-C12: 104.7
C6-C8-C9: 106.3
C8-C9-C10: 105.2
C9-C10-C11: 114.3

CCC[C@@H](C)[C@]1(F)CC[C@@H](C)C1:

bond: length (Å)
C1-C2: 1.522
C2-C3: 1.524
C3-C4: 1.530
C4-C5: 1.526
C4-C6: 1.525
C6-F7: 1.415
C6-C8: 1.525
C8-C9: 1.524
C9-C10: 1.530
C10-C11: 1.518
C10-C12: 1.543
C12-C6: 1.537
C1-H13: 1.090
C1-H14: 1.090
C1-H15: 1.089
C2-H16: 1.094
C2-H17: 1.091
C3-H18: 1.093
C3-H19: 1.093
C4-H20: 1.096
C5-H21: 1.088
C5-H22: 1.089
C5-H23: 1.090
C8-H24: 1.094
C8-H25: 1.088
C9-H26: 1.089
C9-H27: 1.092
C10-H28: 1.094
C11-H29: 1.090
C11-H30: 1.090
C11-H31: 1.091
C12-H32: 1.090
C12-H33: 1.090

angle: value (degrees)
C1-C2-C3: 111.7
C2-C3-C4: 114.4
C3-C4-C5: 111.8
C3-C4-C6: 110.9
C5-C4-C6: 111.4
C4-C6-F7: 107.4
C4-C6-C8: 115.8
C4-C6-C12: 115.2
F7-C6-C8: 106.0
F7-C6-C12: 107.1
C8-C6-C12: 104.7
C6-C8-C9: 103.4
C8-C9-C10: 103.2
C9-C10-C11: 114.1